# Enthalpies of isomers (computed, isolated molecules, 298.15 K)

## C8H13N3 (±0.02 eV)

isomer	relative enthalpy (eV)
CC#C[C@](N)(C#N)CN(C)C	2.647
CNc1ccc(C)cc1NN	1.074
CC(C)(C)/C=C/n1nccn1	1.341
NCc1ccc(N)c(CN)c1	0.003
CN(C)c1cccc(CN)n1	0.399
CC(C)(C)c1ncncc1N	0.032
CN(C)c1ccccc1NN	1.438
CC(C)c1ccnc(CN)n1	0.000

## C16H26N4O2S2 (±0.015 eV)

isomer	relative enthalpy (eV)
CC(C)[C@]12C[C@@H](C(=O)Nc3cnns3)CC[C@@H]1CN(CCO)CS2	0.000
CC(C)[C@]12C[C@H](C(=O)Nc3cnns3)CC[C@@H]1CN(CCO)CS2	0.255
CC(C)[C@]12C[C@H](C(=O)Nc3cnns3)CC[C@H]1CN(CCO)CS2	0.032
CC(C)[C@]12C[C@@H](C(=O)Nc3cnns3)CC[C@H]1CN(CCO)CS2	0.038

## C7H13ClO2S (±0.02 eV)

isomer	relative enthalpy (eV)
CC(=O)CCC[C@H](Cl)[S@@](C)=O	1.064
CS(=O)(=O)[C@H]1CCCC[C@H]1Cl	0.264
C=CCCC[C@H](Cl)S(C)(=O)=O	1.305
CS(=O)(=O)[C@@H]1CC[C@H](Cl)CC1	0.172
CSC[C@H](C)OC(=O)CCCl	0.000

## C8H11F5OS (±0.011 eV)

isomer	relative enthalpy (eV)
C[C@H]1C[C@@H](C(F)F)CS[C@H]1OC(F)(F)F	0.000
C[C@H]1C[C@H](C(F)F)CS[C@@H]1OC(F)(F)F	0.118
C[C@H]1C[C@H](C(F)F)CS[C@H]1OC(F)(F)F	0.025
C[C@H]1C[C@@H](C(F)F)CS[C@@H]1OC(F)(F)F	0.103

## C11H11N3O2S (±0.03 eV)

isomer	relative enthalpy (eV)
Cc1cc([C@H](O)c2ccnnn2)cc(S)c1O	1.270
CC[C@H]1Cc2nc(O)cnc2[C@](C#N)(C=O)S1	0.000

## C17H19N3O2 (±0.014 eV)

isomer	relative enthalpy (eV)
O=C(Nc1cccnc1)[C@H]1NC[C@@H](CCO)c2ccccc21	0.000
O=C(Nc1cccnc1)[C@H]1NC[C@H](CCO)c2ccccc21	0.124

## C17H24N4O (±0.014 eV)

isomer	relative enthalpy (eV)
CC(C)(C)O/C(=N\[C@H]1CCCNC1)n1cnc2ccccc21	0.065
CC(C)(C)O/C(=N/[C@H]1CCCNC1)n1cnc2ccccc21	0.000

## C13H22N4O3 (±0.013 eV)

isomer	relative enthalpy (eV)
CN1CCO[C@]1(C=O)[C@H](COC(C)(C)C)n1cnnc1	0.000
CN1CCO[C@]1(C=O)[C@@H](COC(C)(C)C)n1cnnc1	0.021